Computed reaction energies (isolated molecules, 298.15 K, ±3 kJ/mol)

{"reaction": "O=CC(C=CC1CO1)[N+](=O)[O-] + NO ⇌ O=[N+]([O-])C(C=CC1CO1)C=NO + O", "heat_of_reaction_kj_per_mol": -62, "delta_g_kj_per_mol": -54}
{"reaction": "O=CC(C=CC1CO1)[N+](=O)[O-] + Br ⇌ O=CC(C(Br)CC1CO1)[N+](=O)[O-]", "heat_of_reaction_kj_per_mol": -66, "delta_g_kj_per_mol": -15}
{"reaction": "O=CC(C=CCCO)B(O)O ⇌ C=CC=CC(C=O)B(O)O + O", "heat_of_reaction_kj_per_mol": 18, "delta_g_kj_per_mol": -27}
{"reaction": "O=CC(C=CCCO)B(O)O + OO ⇌ O=C(O)C(C=CCCO)B(O)O + O", "heat_of_reaction_kj_per_mol": -377, "delta_g_kj_per_mol": -366}